## Electron affinities of radicals, computed (isolated molecules, 298.15 K, machine-learned potential, ±2 kJ/mol)

radical	anion	electron affinity (kJ/mol)
[CH2]C(=O)OCCCCc1ccccc1	[CH2-]C(=O)OCCCCc1ccccc1	186.4
[CH2]C(=O)OCCCN(C)C	[CH2-]C(=O)OCCCN(C)C	173.0
[CH2]C(=O)OCCCN=[N+]=[N-]	[CH2-]C(=O)OCCCN=[N+]=[N-]	192.0
[CH2]C(=O)OCCCP(C)(C)=O	[CH2-]C(=O)OCCCP(C)(C)=O	205.8